## Bond dissociation enthalpy by substituent, computed (isolated molecules, 298.15 K, ±2 kJ/mol)

| substituent | molecule | product | bond dissociation enthalpy (kJ/mol) |
| --- | --- | --- | --- |
| trimethylsilyl | COP(OC)OC[Si](C)(C)C | CO[P]OC + C[Si](C)(C)C[O] | 362 |
| dimethylphosphino | COP(OC)OCP(C)C | CO[P]OC + CP(C)C[O] | 370 |
| dihydroxyboryl | COP(OC)OCB(O)O | CO[P]OC + [O]CB(O)O | 387 |
| methylthio | COP(OC)OCSC | CO[P]OC + CSC[O] | 392 |
| acetoxy | COP(OC)OCOC(C)=O | CO[P]OC + CC(=O)OC[O] | 393 |
| chloro | COP(OC)OCCl | CO[P]OC + [O]CCl | 393 |
| methoxy | COCOP(OC)OC | COC[O] + CO[P]OC | 394 |
| hydroxy | COP(OC)OCO | CO[P]OC + [O]CO | 396 |
| amino | COP(OC)OCN | CO[P]OC + NC[O] | 397 |
| mercapto | COP(OC)OCS | CO[P]OC + [O]CS | 397 |
| H | trimethyl phosphite, COP(OC)OC | C[O] + CO[P]OC | 398 |
| cyclopropyl | COP(OC)OCC1CC1 | CO[P]OC + [O]CC1CC1 | 399 |
| cyclobutyl | COP(OC)OCC1CCC1 | CO[P]OC + [O]CC1CCC1 | 400 |
| methyl | CCOP(OC)OC | CC[O] + CO[P]OC | 400 |
| isopropyl | COP(OC)OCC(C)C | CO[P]OC + CC(C)C[O] | 400 |
| aminomethyl | COP(OC)OCCN | CO[P]OC + NCC[O] | 400 |
| isopropenyl | C=C(C)COP(OC)OC | C=C(C)C[O] + CO[P]OC | 400 |
| ethyl | CCCOP(OC)OC | CCC[O] + CO[P]OC | 400 |
| carbamoyl | COP(OC)OCC(N)=O | CO[P]OC + NC(=O)C[O] | 401 |
| methoxymethyl | COCCOP(OC)OC | COCC[O] + CO[P]OC | 402 |
| dimethylamino | COP(OC)OCN(C)C | CO[P]OC + CN(C)C[O] | 402 |
| 4-pyridyl | COP(OC)OCc1ccncc1 | CO[P]OC + [O]Cc1ccncc1 | 402 |
| allyl | C=CCCOP(OC)OC | C=CCC[O] + CO[P]OC | 402 |
| ethynyl | C#CCOP(OC)OC | C#CC[O] + CO[P]OC | 402 |
| 4-methylphenyl | COP(OC)OCc1ccc(C)cc1 | CO[P]OC + Cc1ccc(C[O])cc1 | 402 |
| 4-chlorophenyl | COP(OC)OCc1ccc(Cl)cc1 | CO[P]OC + [O]Cc1ccc(Cl)cc1 | 403 |
| 4-(trifluoromethyl)phenyl | COP(OC)OCc1ccc(C(F)(F)F)cc1 | CO[P]OC + [O]Cc1ccc(C(F)(F)F)cc1 | 403 |
| 4-cyanophenyl | COP(OC)OCc1ccc(C#N)cc1 | CO[P]OC + N#Cc1ccc(C[O])cc1 | 403 |
| 4-methoxyphenyl | COc1ccc(COP(OC)OC)cc1 | COc1ccc(C[O])cc1 + CO[P]OC | 403 |
| formyl | COP(OC)OCC=O | CO[P]OC + [O]CC=O | 403 |
| 2-hydroxyethyl | COP(OC)OCCCO | CO[P]OC + [O]CCCO | 403 |
| 4-aminophenyl | COP(OC)OCc1ccc(N)cc1 | CO[P]OC + Nc1ccc(C[O])cc1 | 404 |
| 2-furyl | COP(OC)OCc1ccco1 | CO[P]OC + [O]Cc1ccco1 | 404 |
| oxiranyl | COP(OC)OCC1CO1 | CO[P]OC + [O]CC1CO1 | 405 |
| fluoromethyl | COP(OC)OCCF | CO[P]OC + [O]CCF | 406 |
| nitro | COP(OC)OC[N+](=O)[O-] | CO[P]OC + [O]C[N+](=O)[O-] | 407 |
| 2-oxopropyl | COP(OC)OCCC(C)=O | CO[P]OC + CC(=O)CC[O] | 407 |
| carboxymethyl | COP(OC)OCCC(=O)O | CO[P]OC + [O]CCC(=O)O | 407 |
| hydroxymethyl | COP(OC)OCCO | CO[P]OC + [O]CCO | 408 |
| benzyl | COP(OC)OCCc1ccccc1 | CO[P]OC + [O]CCc1ccccc1 | 408 |